One bond to hydrogen stretched or pressed: computed positions (Å) and forces (eV/Å, ±0.009); atoms in the order of the SMILES, hydrogens last

molecule	bond	relaxed length (Å)	length (Å)	force on H, away from its neighbour (eV/Å)	energy above the relaxed shape (eV)
CN(C)CC[C@@H](Br)C=O	C3–H15	1.089	1.001	3.732	0.149

# CN(C)CC[C@@H](Br)C=O

21
positions, forces
C 0.672 1.767 -1.083 -0.014 -0.011 0.035
N 0.049 0.796 -0.199 -0.028 -0.066 -0.076
C -0.813 1.461 0.763 -1.923 -2.301 -1.802
C -0.667 -0.227 -0.949 0.005 0.021 -0.009
C -0.786 -1.507 -0.139 -0.030 -0.001 0.000
C 0.552 -1.942 0.439 0.003 -0.001 -0.024
Br 1.890 -2.228 -0.951 -0.001 0.000 0.002
C 1.088 -0.951 1.460 0.030 0.020 0.004
O 0.490 -0.769 2.493 -0.004 0.000 0.003
H 1.239 2.484 -0.490 -0.002 0.002 -0.004
H 1.355 1.259 -1.760 0.008 -0.001 -0.002
H -0.068 2.322 -1.678 0.001 0.001 -0.008
H -1.640 1.990 0.270 -0.040 -0.055 -0.035
H -1.224 0.740 1.466 -0.042 -0.045 -0.041
H -0.276 2.123 1.288 2.016 2.467 1.943
H -1.665 0.119 -1.256 0.023 -0.010 0.007
H -0.101 -0.436 -1.855 0.001 -0.005 -0.006
H -1.204 -2.302 -0.756 0.010 0.010 0.012
H -1.454 -1.368 0.714 0.009 -0.002 -0.009
H 0.455 -2.904 0.935 -0.003 -0.015 0.009
H 2.059 -0.484 1.245 -0.017 -0.010 0.001